## Computed reaction thermochemistry (isolated molecules, 298.15 K, machine-learned potential, ±3 kJ/mol)

reaction                                                                                                      type                                              heat of reaction (kJ/mol)  ΔG (kJ/mol)
CC(C)(C)C1CCN(C(F)(F)F)C(=O)C1 + ClCl (chlorine) ⇌ CC(C)(C)C1CCN(C(F)(F)F)C(=O)C1Cl + Cl (hydrogen chloride)  chlorination of a saturated carbon                -104.9                     -100.0
CC(C)(C)C1CCN(C(F)(F)F)C(=O)C1 + C (methane) ⇌ CC (ethane) + CC(C)C1CCN(C(F)(F)F)C(=O)C1                      exchange of groups with methane                   16.9                       10.2
CC(C)(C)C1CCN(C(F)(F)F)C(=O)C1 + ClCl (chlorine) ⇌ CC(C)(CCl)C1CCN(C(F)(F)F)C(=O)C1 + Cl (hydrogen chloride)  chlorination of a saturated carbon                -119.6                     -115.9
CC(C)(C)C1CCN(C(F)(F)F)C(=O)C1 + C (methane) ⇌ CC(C)C (isobutane) + CC1CCN(C(F)(F)F)C(=O)C1                   exchange of groups with methane                   10.6                       0.9
SC=COCCCl + C (methane) ⇌ CCOC=CS + CCl (chloromethane)                                                       exchange of groups with methane                   11.7                       4.4
SC=COCCCl + Cl (hydrogen chloride) ⇌ SC(Cl)COCCCl                                                             addition of hydrogen chloride to the C=C bond     -38.7                      8.1
SC=COCCCl + C=CC=C (1,3-butadiene) ⇌ SC1CC=CCC1OCCCl                                                          Diels-Alder reaction with 1,3-butadiene           -164.5                     -100.8
SC=COCCCl + ClCl (chlorine) ⇌ SC=COC(Cl)CCl + Cl (hydrogen chloride)                                          chlorination of a saturated carbon                -126.8                     -122.7
Nc1cocc1C1CC1 + ClCl (chlorine) ⇌ Nc1c(C2CC2)coc1Cl + Cl (hydrogen chloride)                                  chlorination of the aromatic ring                 -117.2                     -115.6
Nc1cocc1C1CC1 + O[N+](=O)[O-] (nitric acid) ⇌ Nc1c(C2CC2)coc1[N+](=O)[O-] + O (water)                         nitration of the aromatic ring with nitric acid   -139.3                     -131.7
Nc1cocc1C1CC1 + ClCl (chlorine) ⇌ Nc1cocc1C1(Cl)CC1 + Cl (hydrogen chloride)                                  chlorination of a saturated carbon                -124.5                     -120.6
Nc1cocc1C1CC1 + [H][H] (hydrogen) ⇌ CC(C)c1cocc1N                                                             opening of the three-membered ring with hydrogen  -153.3                     -119.7
CCC1CC(C(C)(C)C)CO1 + ClCl (chlorine) ⇌ CCC1(Cl)CC(C(C)(C)C)CO1 + Cl (hydrogen chloride)                      chlorination of a saturated carbon                -155.6                     -152.3
CCC1CC(C(C)(C)C)CO1 + ClCl (chlorine) ⇌ CCC1OCC(C(C)(C)C)C1Cl + Cl (hydrogen chloride)                        chlorination of a saturated carbon                -130.6                     -127.6
CCC1CC(C(C)(C)C)CO1 + C (methane) ⇌ CC (ethane) + CC1CC(C(C)(C)C)CO1                                          exchange of groups with methane                   10.5                       6.5
[SiH3]c1ccccn1 (2-silylpyridine) + ClCl (chlorine) ⇌ [SiH3]c1ccc(Cl)cn1 + Cl (hydrogen chloride)              chlorination of the aromatic ring                 -119.7                     -117.9
[SiH3]c1ccccn1 (2-silylpyridine) + O[N+](=O)[O-] (nitric acid) ⇌ O=[N+]([O-])c1cccc([SiH3])n1 + O (water)     nitration of the aromatic ring with nitric acid   -119.3                     -114.1
[SiH3]c1ccccn1 (2-silylpyridine) + ClCl (chlorine) ⇌ [SiH3]c1cc(Cl)ccn1 + Cl (hydrogen chloride)              chlorination of the aromatic ring                 -122.8                     -121.0
[SiH3]c1ccccn1 (2-silylpyridine) + O[N+](=O)[O-] (nitric acid) ⇌ O=[N+]([O-])c1ccnc([SiH3])c1 + O (water)     nitration of the aromatic ring with nitric acid   -117.5                     -112.2
C=CCC=CCBr + C (methane) ⇌ C=CC (propene) + CC=CCBr                                                           exchange of groups with methane                   7.8                        -0.7
C=CCC=CCBr + C=CC=C (1,3-butadiene) ⇌ C=CCC1CC=CCC1CBr                                                        Diels-Alder reaction with 1,3-butadiene           -164.9                     -99.6
C=CCC=CCBr + O (water) ⇌ C=CCC(O)CCBr                                                                         addition of water to the C=C bond                 -53.0                      -3.9
C=CCC=CCBr + Br (hydrogen bromide) ⇌ BrCC=CCCCBr                                                              addition of hydrogen bromide to the C=C bond      -75.9                      -28.0
NC(C(=O)NCCO)C(F)(F)F + C (methane) ⇌ CCO (ethanol) + CNC(=O)C(N)C(F)(F)F                                     exchange of groups with methane                   23.1                       8.5
NC(C(=O)NCCO)C(F)(F)F + O (water) ⇌ NC(C(=O)O)C(F)(F)F + NCCO (ethanolamine)                                  hydrolysis of the C(=O)-N bond                    33.6                       25.8
NC(C(=O)NCCO)C(F)(F)F ⇌ NC(C(=O)NCC=O)C(F)(F)F + [H][H] (hydrogen)                                            loss of hydrogen from the alcohol                 75.9                       37.4
NC(C(=O)NCCO)C(F)(F)F + C (methane) ⇌ CC(F)(F)F + NCC(=O)NCCO                                                 exchange of groups with methane                   -9.6                       -18.0
COC(=O)C(CF)C(=O)NCCN + O (water) ⇌ COC(=O)C(CF)C(=O)O + NCCN                                                 hydrolysis of the C(=O)-N bond                    43.8                       34.9
COC(=O)C(CF)C(=O)NCCN + ClCl (chlorine) ⇌ COC(=O)C(C(=O)NCCN)C(F)Cl + Cl (hydrogen chloride)                  chlorination of a saturated carbon                -119.7                     -118.0
COC(=O)C(CF)C(=O)NCCN + ClCl (chlorine) ⇌ COC(=O)C(CF)C(=O)NC(Cl)CN + Cl (hydrogen chloride)                  chlorination of a saturated carbon                -129.0                     -125.9
COC(=O)C(CF)C(=O)NCCN + C (methane) ⇌ CF (fluoromethane) + COC(=O)C(C)C(=O)NCCN                               exchange of groups with methane                   21.9                       15.0
C#Cc1ccnc(Cc2ccccc2)c1 + C (methane) ⇌ C#C (acetylene) + Cc1ccnc(Cc2ccccc2)c1                                 exchange of groups with methane                   28.0                       24.7
C#Cc1ccnc(Cc2ccccc2)c1 + ClCl (chlorine) ⇌ C#Cc1ccnc(Cc2cccc(Cl)c2)c1 + Cl (hydrogen chloride)                chlorination of the aromatic ring                 -124.1                     -120.6
C#Cc1ccnc(Cc2ccccc2)c1 + O[N+](=O)[O-] (nitric acid) ⇌ C#Cc1ccnc(Cc2ccccc2)c1[N+](=O)[O-] + O (water)         nitration of the aromatic ring with nitric acid   -99.8                      -92.4
C#Cc1ccnc(Cc2ccccc2)c1 + [H][H] (hydrogen) ⇌ C=Cc1ccnc(Cc2ccccc2)c1                                           hydrogenation of the C#C bond to C=C              -174.3                     -137.8
N#Cc1cccc(OCCN)c1 + C (methane) ⇌ CCN (ethylamine) + COc1cccc(C#N)c1                                          exchange of groups with methane                   26.2                       17.6
N#Cc1cccc(OCCN)c1 + ClCl (chlorine) ⇌ N#Cc1cccc(OCC(N)Cl)c1 + Cl (hydrogen chloride)                          chlorination of a saturated carbon                -139.5                     -135.0
N#Cc1cccc(OCCN)c1 + C (methane) ⇌ C#N (hydrogen cyanide) + Cc1cccc(OCCN)c1                                    exchange of groups with methane                   38.2                       33.7
N#Cc1cccc(OCCN)c1 + ClCl (chlorine) ⇌ N#Cc1cccc(OCCN)c1Cl + Cl (hydrogen chloride)                            chlorination of the aromatic ring                 -108.4                     -105.2
OCCC1=CC2CCC1C2 + BrBr (bromine) ⇌ OCCC1(Br)C2CCC(C2)C1Br                                                     addition of bromine to the C=C bond               -124.3                     -73.0
OCCC1=CC2CCC1C2 + Cl (hydrogen chloride) ⇌ OCCC1(Cl)CC2CCC1C2                                                 addition of hydrogen chloride to the C=C bond     -72.6                      -23.9
OCCC1=CC2CCC1C2 + [H][H] (hydrogen) ⇌ OCCC1CC2CCC1C2                                                          hydrogenation of the C=C bond                     -119.9                     -83.6
OCCC1=CC2CCC1C2 + C (methane) ⇌ CC1=CC2CCC1C2 + CCO (ethanol)                                                 exchange of groups with methane                   15.8                       6.2